**Tautomeric equilibria (calculated, isolated molecules, 298.15 K, ±1.2 kJ/mol)**

| tautomer A | tautomer B | ΔH (A to B) (kJ/mol) | ΔG (A to B) (kJ/mol) |
| --- | --- | --- | --- |
| O=C(S)CCCl | OC(=S)CCCl | 17 | 21 |
| O=C(S)CCCl | OC(S)=CCCl | 71 | 71 |